## Car of single atoms of Be and O, Be13O13, calculated

Start (Å):
O (-5.66, -0.00, -0.03); Be (-3.93, 0.04, 0.03); O (-2.37, -0.09, 0.05); Be (-0.66, 0.07, 0.02); O (0.97, 0.06, -0.02); Be (2.52, -0.01, -0.04); O (4.43, 0.01, 0.01); Be (5.56, 0.37, 0.03); O (5.56, 1.98, -0.03); Be (4.39, 2.37, -0.02); O (2.58, 2.47, -0.01); Be (1.87, 3.89, 0.11); O (0.69, 4.43, 0.02); Be (-0.93, 4.65, 0.05); O (-2.36, 4.19, 0.09); Be (-3.14, 2.55, -0.05); O (-4.58, 2.19, 0.04); Be (-5.64, 1.68, -0.11); O (-1.78, -1.81, -0.04); Be (-5.06, -1.65, -0.06); O (-4.13, -3.02, 0.11); Be (-2.69, -3.03, -0.07); O (5.01, -1.71, -0.08); Be (1.80, -1.69, 0.11); O (2.59, -3.10, 0.06); Be (4.15, -3.10, 0.02)

Relaxed: Be13O13
Energy released: 3397 kJ/mol, ±2%

Relaxed positions (Å):
O -3.44 -0.58 0.64
Be -3.19 0.87 0.04
O -2.23 1.80 -0.63
Be -1.26 0.84 -1.29
O 0.22 0.68 -1.69
Be 1.68 0.89 -1.35
O 2.62 -0.29 -1.14
Be 3.67 -1.10 1.13
O 4.10 0.27 1.04
Be 3.36 0.71 -0.15
O 2.49 2.01 -0.60
Be 1.95 3.16 0.09
O 1.13 4.13 0.71
Be -0.27 4.08 1.03
O -1.62 3.75 1.25
Be -2.42 2.66 0.73
O -3.55 1.71 1.40
Be -3.71 0.32 1.76
O -1.66 -0.69 -1.20
Be -2.29 -1.48 -0.01
O -1.57 -2.65 0.57
Be -0.27 -2.67 0.01
O 2.84 -2.19 0.70
Be -0.14 -0.84 -1.46
O 0.68 -2.02 -0.92
Be 2.16 -1.63 -0.50

---

Start (Å):
O (-5.50, 0.04, 0.00); Be (-3.88, -0.01, -0.16); O (-2.19, -0.04, 0.09); Be (-0.72, -0.02, 0.01); O (0.92, 0.01, -0.12); Be (2.68, 0.03, 0.13); O (4.11, -0.05, -0.02); Be (5.51, 0.35, -0.00); O (5.48, 1.88, 0.01); Be (4.15, 2.11, -0.05); O (2.62, 2.43, -0.05); Be (1.90, 3.97, 0.04); O (0.64, 4.35, 0.02); Be (-1.11, 4.35, -0.01); O (-2.45, 4.08, 0.05); Be (-3.04, 2.62, -0.03); O (-4.37, 2.16, 0.03); Be (-5.43, 1.55, 0.02); O (-1.77, -1.68, 0.05); Be (-4.79, -1.58, -0.05); O (-3.93, -3.00, -0.02); Be (-2.64, -2.98, 0.11); O (4.75, -1.66, 0.03); Be (1.74, -1.63, 0.03); O (2.57, -2.92, -0.17); Be (4.03, -2.94, -0.05)

Relaxed: Be13O13
Energy released: 709 kcal/mol, ±2%

---

## Fish of single atoms of C, C15

Start (Å):
C (3.93, -0.03, -0.06); C (2.57, 0.60, -0.08); C (1.54, 1.23, 0.12); C (0.25, 1.87, 0.03); C (-0.90, 1.17, 0.08); C (-2.06, 0.20, 0.04); C (-3.02, -0.68, 0.05); C (-3.95, -1.43, 0.08); C (-3.95, 0.02, -0.03); C (-4.05, 1.43, -0.03); C (-3.05, 0.57, 0.04); C (-0.82, -1.28, 0.05); C (0.13, -1.89, -0.02); C (1.47, -1.20, 0.05); C (2.68, -0.58, -0.04)

Relaxed: C15
Energy released: 3053 kJ/mol, ±2%

---

## Snake of single atoms of C, Cl and Mg, C4Cl4Mg4

Start (Å):
C (-0.01, -0.01, 0.02); Cl (1.01, 1.69, 0.06); Mg (2.46, 2.54, 0.00); C (3.89, 1.36, 0.12); Cl (4.85, -0.28, 0.04); Mg (6.07, -1.82, -0.05); C (7.70, -2.48, 0.14); Cl (8.87, -1.12, -0.01); Mg (9.94, 0.57, 0.00); C (11.04, 1.99, -0.08); Cl (12.61, 2.31, -0.02); Mg (13.79, 0.86, -0.05)

Relaxed: C4Cl4Mg4
Energy released: 26.1 eV, ±2%

Relaxed positions (Å):
C 4.19 -0.61 -0.67
Cl 2.92 -1.00 -1.65
Mg 5.22 0.99 0.19
C 6.76 2.32 -0.08
Cl 6.43 -0.35 1.81
Mg 5.93 -1.98 -0.04
C 5.26 -3.89 0.24
Cl 7.81 -1.07 -1.17
Mg 8.30 0.64 0.40
C 7.89 2.86 0.00
Cl 11.60 4.52 0.69
Mg 9.90 3.18 0.45

---

## Snake of single atoms of Cl and Na, Na7Cl5

Start (Å):
Na 0.00 0.05 0.11
Na 1.44 2.22 -0.01
Na 3.63 3.61 0.10
Cl 5.43 1.84 0.04
Na 7.02 -0.44 0.05
Na 8.50 -2.57 0.05
Cl 10.59 -3.50 -0.02
Cl 12.50 -1.59 -0.04
Cl 14.00 0.84 -0.03
Cl 15.52 2.97 0.04
Na 17.89 3.21 -0.03
Na 19.52 1.25 0.01

Relaxed: Na7Cl5
Energy released: 340 kcal/mol, ±2%

Relaxed positions (Å):
Na 2.74 -0.86 0.52
Na 5.25 0.82 -0.30
Na 7.92 4.52 0.17
Cl 7.60 2.10 -0.53
Na 9.59 0.44 -0.42
Na 11.77 -4.13 -0.21
Cl 14.04 -3.22 0.27
Cl 10.43 -1.99 -0.59
Cl 11.98 1.49 0.10
Cl 10.04 5.72 0.72
Na 11.83 3.98 0.55
Na 12.86 -0.98 -0.01

Heated to 2200 K, 1.5 ps at each temperature: Na5Cl5 and Na2

---

## Snake of single atoms of O and P, P6O6

Start (Å):
O (0.06, 0.01, 0.00); P (0.63, 1.30, 0.03); O (1.95, 1.89, 0.07); P (2.98, 1.14, 0.00); O (3.88, -0.16, -0.00); P (4.62, -1.29, 0.03); O (5.91, -1.91, 0.09); P (6.83, -0.87, 0.01); O (7.78, 0.47, -0.03); P (8.57, 1.63, 0.01); O (9.89, 1.80, -0.03); P (10.83, 0.74, 0.02)

Relaxed: 3 P2O2
Energy released: 22.9 eV, ±2%

Heated to 2200 K, 1.5 ps at each temperature: P4O4 and P2O2